Proton affinities of CC(=O)NCC=CCC(C)(C)C (computed, isolated molecules, 298.15 K, ±0.02 eV)

| ion formed | atom | proton affinity (eV) |
| --- | --- | --- |
| CC(=[OH+])NCC=CCC(C)(C)C | O | 9.417 |